**Bond lengths and angles of CC[C@H]1NC(=O)[C@H]1C(C)C, computed (isolated molecules, atoms numbered as in the SMILES, hydrogens last)**

| bond | length (Å) |
| --- | --- |
| C1-C2 | 1.523 |
| C2-C3 | 1.515 |
| C3-N4 | 1.469 |
| N4-C5 | 1.367 |
| C5=O6 | 1.204 |
| C5-C7 | 1.540 |
| C7-C8 | 1.520 |
| C8-C9 | 1.526 |
| C8-C10 | 1.525 |
| C7-C3 | 1.566 |
| C1-H11 | 1.091 |
| C1-H12 | 1.088 |
| C1-H13 | 1.090 |
| C2-H14 | 1.091 |
| C2-H15 | 1.091 |
| C3-H16 | 1.093 |
| N4-H17 | 1.006 |
| C7-H18 | 1.093 |
| C8-H19 | 1.093 |
| C9-H20 | 1.090 |
| C9-H21 | 1.088 |
| C9-H22 | 1.092 |
| C10-H23 | 1.089 |
| C10-H24 | 1.090 |
| C10-H25 | 1.092 |

| angle | value (degrees) |
| --- | --- |
| C1-C2-C3 | 111.4 |
| C2-C3-N4 | 113.9 |
| C2-C3-C7 | 120.0 |
| N4-C3-C7 | 86.9 |
| C3-N4-C5 | 96.0 |
| N4-C5-O6 | 132.3 |
| N4-C5-C7 | 91.6 |
| O6-C5-C7 | 136.1 |
| C5-C7-C8 | 118.0 |
| C5-C7-C3 | 85.5 |
| C8-C7-C3 | 121.3 |
| C7-C8-C9 | 109.8 |
| C7-C8-C10 | 110.8 |
| C9-C8-C10 | 110.2 |